# Computed geometry and vibrations (isolated molecules, Å, at the energy minimum)

## CC(=O)NC(=O)C(=O)C(N)=O, C5H6N2O4

Frequencies (harmonic, cm-1): 39, 70, 77, 113, 126, 143, 172, 245, 301, 319, 346, 388, 476, 486, 575, 582, 621, 636, 662, 697, 765, 831, 995, 1003, 1062, 1065, 1104, 1241, 1314, 1403, 1413, 1470, 1492, 1506, 1612, 1767, 1775, 1790, 1804, 3055, 3129, 3181, 3601, 3606, 3744
Zero-point energy: 75.5 kcal/mol
Entropy at 298.15 K (vibrations below 60 cm^-1 counted as 60): 446.1 J/(mol K)
Rotational constants (GHz): 1.556, 0.951, 0.775

17
CC(=O)NC(=O)C(=O)C(N)=O
H -1.6852 3.0010 -1.5757
C -0.0519 -1.3833 0.0267
O -0.7539 1.7405 1.8132
H -1.9912 2.8180 0.1343
H 0.6152 -3.4090 0.2599
C -0.3475 1.8544 -0.5602
O 2.1358 0.9609 1.5312
N 1.0701 -0.8122 0.6033
N -1.4290 2.6370 -0.6777
H -0.8094 -3.1867 -0.7839
H 0.8078 -2.7408 -1.3625
O 0.4273 1.5386 -1.4421
O -1.0972 -0.7753 -0.0447
C 1.1399 0.4995 1.0339
C 0.1505 -2.7756 -0.4941
C -0.1113 1.3672 0.8673
H 1.9298 -1.3340 0.6712

## CC(=O)NC(=O)C(=O)CC(=O)O, C6H7NO5

Frequencies (harmonic, cm-1): 30, 38, 56, 89, 121, 138, 153, 190, 276, 298, 368, 409, 453, 504, 515, 578, 581, 619, 637, 674, 753, 788, 844, 912, 915, 965, 1044, 1067, 1124, 1173, 1205, 1278, 1292, 1318, 1413, 1418, 1444, 1461, 1482, 1532, 1771, 1789, 1796, 1816, 3068, 3086, 3144, 3147, 3182, 3563, 3767
Zero-point energy: 86.2 kcal/mol
Entropy at 298.15 K (vibrations below 60 cm^-1 counted as 60): 463.9 J/(mol K)
Rotational constants (GHz): 1.903, 0.506, 0.449

19
CC(=O)NC(=O)C(=O)CC(=O)O
H 1.3404 3.4621 -1.9135
H -0.0822 2.4625 -1.4905
H -0.5435 -3.0526 1.3182
O -0.1313 -0.0863 -1.1285
C 0.4147 -1.1974 0.9148
H -0.5347 -2.6040 -0.4002
O 2.4588 2.8856 0.2561
O -2.9706 -2.3961 0.2870
C 0.4932 -0.0381 -0.0911
O 1.1703 -1.2535 1.8531
H -3.8058 -1.9329 0.4325
N 1.3313 0.9500 0.3296
C 1.6624 2.1654 -0.2946
H 1.7939 0.7840 1.2137
H 1.2521 1.7292 -2.3415
O -2.2056 -0.5309 1.2725
C 0.9999 2.4822 -1.5982
C -2.0026 -1.6017 0.7651
C -0.6408 -2.2277 0.6156

## CC(=O)NC(=O)C(=O)CCO, C6H9NO4

Frequencies (harmonic, cm-1): 40, 51, 75, 107, 120, 164, 189, 235, 268, 298, 397, 401, 450, 465, 513, 570, 578, 674, 742, 773, 832, 868, 892, 966, 1043, 1058, 1067, 1087, 1103, 1200, 1223, 1264, 1291, 1399, 1404, 1418, 1426, 1439, 1461, 1482, 1513, 1526, 1759, 1778, 1795, 3033, 3051, 3069, 3092, 3117, 3144, 3182, 3559, 3828
Zero-point energy: 97.9 kcal/mol
Entropy at 298.15 K (vibrations below 60 cm^-1 counted as 60): 451.4 J/(mol K)
Rotational constants (GHz): 2.931, 0.497, 0.438

20
CC(=O)NC(=O)C(=O)CCO
H -2.0313 1.0275 0.7988
C 2.0429 -2.1853 0.0866
N 1.4205 -0.9276 0.0008
C -0.1418 0.9039 -0.1196
H -2.0884 0.8051 -0.9270
H 1.8080 -4.2650 0.2459
O 0.8107 1.6520 -0.1805
C 0.0920 -0.6151 -0.0096
H -2.7482 3.1264 -0.3480
H 2.0535 -0.1411 -0.0653
H -0.1827 3.4632 0.7105
H 0.4961 -3.4545 -0.6606
C 1.1659 -3.3930 0.1940
O -0.8429 -1.3824 0.0553
O 3.2491 -2.2211 0.0710
C -1.6960 2.8548 -0.3114
H 0.5352 -3.3250 1.0775
H -1.2373 3.1582 -1.2558
O -1.1354 3.5665 0.7737
C -1.5700 1.3525 -0.1364

## CC(=O)NC(=O)C(=O)CF, C5H6FNO3

Frequencies (harmonic, cm-1): 50, 65, 112, 119, 123, 186, 247, 274, 326, 396, 400, 506, 567, 577, 700, 770, 774, 832, 890, 1014, 1042, 1067, 1074, 1156, 1248, 1263, 1288, 1418, 1424, 1461, 1473, 1482, 1532, 1768, 1798, 1802, 3064, 3068, 3114, 3144, 3182, 3554
Zero-point energy: 72.0 kcal/mol
Entropy at 298.15 K (vibrations below 60 cm^-1 counted as 60): 423.1 J/(mol K)
Rotational constants (GHz): 3.481, 0.645, 0.548

16
CC(=O)NC(=O)C(=O)CF
H -0.4381 -2.0063 -2.3270
H -0.3185 1.8237 -0.2736
C -0.1531 -0.1846 -0.2250
O 0.2427 -1.2423 0.2181
H 2.1041 0.8759 2.9533
F -2.1930 -1.3994 -3.1122
C 0.8906 1.4647 1.3458
H -1.8444 -2.1386 -1.2683
H 2.1957 -0.2154 1.5394
C 1.5431 0.3933 2.1610
O -1.4841 0.8752 -1.9100
C -1.3688 -1.5214 -2.0308
O 0.9869 2.6455 1.5711
N 0.1091 1.0664 0.2442
C -1.0645 -0.1593 -1.4598
H 0.7925 -0.2772 2.5737

## CC(=O)NC(=O)C(=O)Cc1ccccc1, C11H11NO3

Frequencies (harmonic, cm-1): 22, 29, 46, 79, 92, 121, 141, 189, 202, 273, 286, 377, 403, 410, 435, 475, 514, 565, 572, 588, 617, 628, 709, 754, 770, 783, 840, 861, 865, 902, 941, 954, 991, 1008, 1019, 1044, 1051, 1066, 1086, 1116, 1174, 1186, 1201, 1218, 1281, 1294, 1311, 1336, 1366, 1417, 1461, 1472, 1482, 1490, 1525, 1532, 1634, 1650, 1764, 1776, 1792, 3068, 3083, 3144, 3148, 3176, 3181, 3184, 3193, 3201, 3210, 3558
Zero-point energy: 127.7 kcal/mol
Entropy at 298.15 K (vibrations below 60 cm^-1 counted as 60): 497.1 J/(mol K)
Rotational constants (GHz): 1.113, 0.322, 0.297

26
CC(=O)NC(=O)C(=O)Cc1ccccc1
C -1.2887 1.0662 -1.2796
H 1.4402 1.7697 -3.9197
O 2.2061 0.8167 1.2692
H -0.7310 2.0552 1.1124
H -2.4674 0.3356 -2.9133
O -1.0155 -0.4071 1.6229
H -1.2633 -2.4330 3.2077
C -0.5417 1.0187 -3.5715
C 0.6793 -2.7521 2.3839
H -0.8399 -4.1288 2.8336
C -1.5213 0.7664 -2.6178
H 2.0043 -1.2733 1.8744
H 0.7997 2.8505 0.6543
C 1.0021 0.8160 1.1565
H -0.7234 0.7854 -4.6109
C -0.7720 -3.0988 2.5018
C 0.2032 1.9454 0.5666
C -0.0759 1.6290 -0.8874
H 1.8537 2.3000 -1.5435
C 0.9067 1.8724 -1.8467
O 1.5801 -3.5111 2.6482
H -1.2748 -2.9643 1.5469
C 0.6744 1.5714 -3.1833
H -2.0434 0.8581 -0.5337
C 0.1960 -0.4248 1.5938
N 1.0122 -1.4635 1.9354

## CC(=O)NC(=O)C(=O)OC(C)=O, C6H7NO5

Frequencies (harmonic, cm-1): 35, 54, 59, 95, 122, 125, 159, 176, 195, 277, 330, 364, 413, 460, 510, 568, 576, 590, 658, 677, 735, 822, 843, 893, 951, 1021, 1045, 1067, 1070, 1150, 1207, 1274, 1288, 1411, 1418, 1462, 1478, 1482, 1485, 1532, 1787, 1802, 1830, 1851, 3068, 3068, 3144, 3146, 3183, 3189, 3575
Zero-point energy: 85.4 kcal/mol
Entropy at 298.15 K (vibrations below 60 cm^-1 counted as 60): 469.5 J/(mol K)
Rotational constants (GHz): 1.898, 0.550, 0.473

19
CC(=O)NC(=O)C(=O)OC(C)=O
C -0.7348 2.5210 1.6333
H -1.4885 2.1721 0.9311
C 1.4649 -0.7356 -0.5393
H 1.9996 1.5890 -0.1201
C 0.5986 2.6194 0.9632
H -2.0391 -3.1102 -1.7877
O 0.8827 -1.9272 -0.8370
H -1.3660 -3.2030 -0.1402
O -0.7220 -0.8881 -2.0239
O 1.2689 3.6205 0.9208
O -0.4447 -0.1800 0.8016
H -0.5059 -3.9714 -1.4707
O 2.6121 -0.5065 -0.7694
C -0.3790 -1.8564 -1.4166
H -0.6982 1.7925 2.4400
N 1.1017 1.4663 0.3277
C -1.1293 -3.1229 -1.1997
H -0.9863 3.5039 2.0154
C 0.5655 0.2167 0.2716